**Reaction enthalpies from bond strengths (computed, gas phase, 298.15 K, bond dissociation enthalpies in kcal/mol, ±0.6 kcal/mol)**

CC(=O)Oc1cccc(C(=O)OCBr)c1 + [H][H] (hydrogen) → C (methane) + O=COc1cccc(C(=O)OCBr)c1: ΔH -3.2 kcal/mol
  broken: C-C in CC(=O)Oc1cccc(C(=O)OCBr)c1 95.6, H-H in [H][H] (hydrogen) 104.1
  formed: C-H in C (methane) 104.7, C-H in O=COc1cccc(C(=O)OCBr)c1 98.2